## Calculated bond dissociation enthalpies of N#CC(N)C(=O)OCC(N)=O (gas phase, 298.15 K, some bonds left out, ±2 kJ/mol)

| bond | radicals formed | bond dissociation enthalpy (kJ/mol) |
| --- | --- | --- |
| N-H | N#CC(N)C(=O)OCC([NH])=O + [H] (hydrogen atom) | 484.1 |
| N-H | N#CC([NH])C(=O)OCC(N)=O + [H] (hydrogen atom) | 431.9 |
| C-N | N#CC(N)C(=O)OC[C]=O + [NH2] (amino radical) | 424.5 |
| C-O | N#CC(N)[C]=O + NC(=O)C[O] | 416.6 |
| C-C | [C]#N + N[CH]C(=O)OCC(N)=O | 398.8 |
| C-H | N#CC(N)C(=O)O[CH]C(N)=O + [H] (hydrogen atom) | 397.4 |
| C-C | [CH2]OC(=O)C(N)C#N + N[C]=O | 364.9 |
| C-N | N#C[CH]C(=O)OCC(N)=O + [NH2] (amino radical) | 314.9 |
| C-C | N#C[CH]N + NC(=O)CO[C]=O | 310.1 |
| C-H | N#C[C](N)C(=O)OCC(N)=O + [H] (hydrogen atom) | 306.0 |